**Bonds broken and formed (calculated, gas phase, 298.15 K, bond dissociation enthalpies in kcal/mol, from a machine-learned potential, ±0.5 kcal/mol)**

CC(C)(C)C#N + hydrogen ([H][H]) -> CC(C)C#N + methane (C)
Broken: C-C in CC(C)(C)C#N 80.1, H-H in hydrogen ([H][H]) 104.1
Formed: C-H in CC(C)C#N 89.7, C-H in methane (C) 104.7
ΔH = 184.2 - 194.4 = -10.2 kcal/mol

C#CC=CCc1ccc(C#N)cc1 + hydrogen chloride (Cl) -> C#CC=CCc1ccc(C#N)cc1Cl + hydrogen ([H][H])
Broken: C-H in C#CC=CCc1ccc(C#N)cc1 113.3, Cl-H in hydrogen chloride (Cl) 103.0
Formed: C-Cl in C#CC=CCc1ccc(C#N)cc1Cl 96.6, H-H in hydrogen ([H][H]) 104.1
ΔH = 216.3 - 200.7 = 15.6 kcal/mol